Calculated vibrations (gas phase, harmonic)

**C=C[C@@H](Br)OC/C=C/[C@H]1CO1, C8H11BrO2**

Harmonic vibrations (cm^-1): 30, 39, 60, 92, 127, 137, 182, 227, 244, 276, 352, 398, 419, 442, 453, 580, 680, 731, 788, 842, 874, 923, 941, 955, 975, 1000, 1008, 1028, 1079, 1098, 1140, 1157, 1165, 1197, 1204, 1237, 1267, 1279, 1303, 1313, 1324, 1368, 1407, 1439, 1471, 1500, 1529, 1693, 1729, 3031, 3094, 3106, 3109, 3140, 3148, 3149, 3168, 3190, 3205, 3246
Zero-point energy: 4.791 eV
Entropy at 298.15 K (vibrations below 60 cm^-1 counted as 60): 469.1 J/(mol K)
Rotational constants (GHz): 1.418, 0.344, 0.306

**C=C[C@@H](Br)OC/C=C\[C@H]1CO1, C8H11BrO2**

Harmonic vibrations (cm^-1): 17, 34, 68, 86, 126, 140, 214, 242, 246, 281, 352, 381, 424, 518, 549, 577, 647, 725, 780, 846, 848, 935, 954, 956, 991, 1005, 1010, 1014, 1044, 1093, 1100, 1150, 1159, 1168, 1187, 1239, 1270, 1286, 1308, 1321, 1364, 1395, 1418, 1452, 1471, 1512, 1527, 1689, 1713, 3072, 3086, 3109, 3126, 3155, 3165, 3165, 3177, 3195, 3206, 3262
Zero-point energy: 4.808 eV
Entropy at 298.15 K (vibrations below 60 cm^-1 counted as 60): 463.9 J/(mol K)
Rotational constants (GHz): 1.132, 0.477, 0.382

**C=C[C@@H](Br)OC/C=C/[Si](C)(C)C, C9H17BrOSi**

Harmonic vibrations (cm^-1): 15, 19, 36, 76, 85, 102, 149, 154, 167, 175, 186, 190, 198, 211, 234, 260, 306, 318, 363, 396, 417, 529, 592, 623, 676, 700, 703, 723, 725, 755, 784, 812, 864, 865, 887, 933, 948, 997, 1007, 1016, 1028, 1086, 1129, 1200, 1234, 1246, 1288, 1289, 1296, 1308, 1314, 1329, 1366, 1396, 1458, 1460, 1461, 1469, 1470, 1470, 1478, 1499, 1663, 1694, 3028, 3028, 3028, 3050, 3092, 3099, 3110, 3110, 3112, 3113, 3114, 3114, 3115, 3135, 3150, 3191, 3246
Zero-point energy: 6.489 eV
Entropy at 298.15 K (vibrations below 60 cm^-1 counted as 60): 558.0 J/(mol K)
Rotational constants (GHz): 0.900, 0.248, 0.237

**C=C[C@@H](Br)OC/C=C\[Si](C)(C)C, C9H17BrOSi**

Harmonic vibrations (cm^-1): 16, 43, 46, 74, 96, 117, 158, 161, 169, 177, 196, 210, 215, 231, 251, 255, 281, 346, 394, 414, 475, 549, 590, 605, 674, 683, 703, 703, 717, 731, 786, 787, 866, 868, 879, 930, 949, 990, 1006, 1016, 1032, 1059, 1123, 1200, 1232, 1247, 1288, 1289, 1294, 1299, 1311, 1366, 1377, 1414, 1458, 1461, 1463, 1470, 1470, 1474, 1482, 1504, 1660, 1694, 3024, 3025, 3027, 3078, 3082, 3095, 3103, 3107, 3110, 3112, 3114, 3120, 3123, 3140, 3151, 3192, 3247
Zero-point energy: 6.501 eV
Entropy at 298.15 K (vibrations below 60 cm^-1 counted as 60): 548.7 J/(mol K)
Rotational constants (GHz): 0.898, 0.343, 0.305

**C=C[C@@H](Br)OC/C=C/c1ccc(C#N)cc1, C13H12BrNO**

Harmonic vibrations (cm^-1): 15, 17, 30, 55, 84, 97, 131, 156, 177, 201, 229, 266, 288, 313, 369, 406, 410, 444, 488, 520, 538, 551, 571, 631, 656, 726, 735, 738, 826, 848, 852, 877, 942, 957, 975, 989, 990, 1000, 1010, 1024, 1038, 1089, 1122, 1133, 1156, 1198, 1225, 1234, 1243, 1277, 1310, 1320, 1327, 1337, 1364, 1395, 1418, 1443, 1452, 1503, 1547, 1605, 1657, 1689, 1704, 2280, 3053, 3087, 3120, 3143, 3163, 3166, 3186, 3194, 3197, 3212, 3213, 3263
Zero-point energy: 5.901 eV
Entropy at 298.15 K (vibrations below 60 cm^-1 counted as 60): 539.6 J/(mol K)
Rotational constants (GHz): 0.903, 0.138, 0.131